Computed isomers (isolated molecules, 298.15 K)

C8H14O3 (±0.5 kcal/mol)

isomer: relative enthalpy (kcal/mol)
C=CCCOC(=O)OCCC: 2.4
C=C(C)COCOCC(C)=O: 27.8
CCOC(=O)OCC1CCC1: 6.1
O=C(O)C[C@H](CO)C1CCC1: 1.2
C=C(C)COCOC[C@H]1CO1: 56.6
C=C(C)COC(=O)OCCC: 0.0

C6H9NO4S (±0.2 kcal/mol)

COC(=O)[C@H]1NC(=O)[C@@H]1[S@@](C)=O: 0.5
COC(=O)[C@H]1NC(=O)[C@H]1[S@](C)=O: 1.0
COC(=O)[C@H]1NC(=O)[C@H]1[S@@](C)=O: 0.0
COC(=O)[C@H]1NC(=O)[C@@H]1[S@](C)=O: 0.0

C7H12O2 (±0.19 kcal/mol)

C=CCO/C=C\CCO: 0.0
C=CCO/C=C/CCO: 0.1

C4H3F3N4O2 (±0.6 kcal/mol)

O=C(O)Nc1[nH]nnc1C(F)(F)F: 9.6
NC(=O)c1nc(OC(F)(F)F)n[nH]1: 0.0
O=[N+]([O-])c1[nH]nnc1CC(F)(F)F: 95.0
CC(=O)N(c1nnon1)C(F)(F)F: 70.0
NC(=O)n1cc(OC(F)(F)F)nn1: 21.1
O/N=C(/OC(F)(F)F)n1cncn1: 64.8